Conformers (computed, isolated molecules, atoms numbered as in the SMILES, hydrogens last, machine-learned potential, ±0.004 eV)

C=CC[C@@H]1C[C@H]1/C=C/C(C)(C)C:

conformer: shape | relative energy (eV)
1: C1-C2-C3-C4 122°; C2-C3-C4-C5 152°; C5-C6-C7-C8 -146°; C7-C8-C9-C10 122° | 0.000
2: C1-C2-C3-C4 117°; C2-C3-C4-C5 -84°; C5-C6-C7-C8 -146°; C7-C8-C9-C10 121° | 0.016
3: C1-C2-C3-C4 -7°; C2-C3-C4-C5 152°; C5-C6-C7-C8 86°; C7-C8-C9-C10 121° | 0.038
4: C1-C2-C3-C4 4°; C2-C3-C4-C5 -84°; C5-C6-C7-C8 89°; C7-C8-C9-C10 119° | 0.062
5: C1-C2-C3-C4 120°; C2-C3-C4-C5 155°; C5-C6-C7-C8 40°; C7-C8-C9-C10 122° | 0.075

C=CC[C@@H]1C[C@H]1/C=C\C(C)(C)C:

1: C1-C2-C3-C4 -4°; C2-C3-C4-C5 150°; C5-C6-C7-C8 -160°; C7-C8-C9-C10 125° | 0.000
2: C1-C2-C3-C4 121°; C2-C3-C4-C5 152°; C5-C6-C7-C8 -153°; C7-C8-C9-C10 0° | 0.037
3: C1-C2-C3-C4 -120°; C2-C3-C4-C5 -84°; C5-C6-C7-C8 -147°; C7-C8-C9-C10 -121° | 0.043
4: C1-C2-C3-C4 5°; C2-C3-C4-C5 -83°; C5-C6-C7-C8 -147°; C7-C8-C9-C10 122° | 0.050
5: C1-C2-C3-C4 118°; C2-C3-C4-C5 -83°; C5-C6-C7-C8 -147°; C7-C8-C9-C10 3° | 0.056

C=CC[C@@H]1C[C@@H]1/C=C/C(F)(F)F:

1: C1-C2-C3-C4 118°; C2-C3-C4-C5 149°; C5-C6-C7-C8 148°; C7-C8-C9-F10 121° | 0.000
2: C1-C2-C3-C4 -5°; C2-C3-C4-C5 151°; C5-C6-C7-C8 145°; C7-C8-C9-F10 1° | 0.000
3: C1-C2-C3-C4 -5°; C2-C3-C4-C5 153°; C5-C6-C7-C8 14°; C7-C8-C9-F10 -123° | 0.028
4: C1-C2-C3-C4 -119°; C2-C3-C4-C5 -82°; C5-C6-C7-C8 16°; C7-C8-C9-F10 -1° | 0.053
5: C1-C2-C3-C4 4°; C2-C3-C4-C5 -82°; C5-C6-C7-C8 16°; C7-C8-C9-F10 -123° | 0.057